Computed positions (Å), relaxed molecules. Atoms in no particular order

16
C5H6N2O3
H 0.962 0.163 1.799
N 1.254 0.381 -0.278
H -0.375 -1.328 -1.427
O 1.140 1.747 -2.146
O -1.491 1.453 1.588
C -0.612 1.231 0.796
C -0.621 -1.845 -0.508
H -0.877 -1.492 1.647
H -0.865 2.694 -0.704
O 0.513 -2.293 0.253
C -0.286 -1.239 0.776
C 0.412 0.101 0.859
C 0.752 1.376 -1.069
H -1.439 -2.551 -0.557
N -0.336 1.911 -0.362
H 1.870 -0.310 -0.668

Bonds of each atom but hydrogen, with their lengths:
N2: C12 1.442, C13 1.367, H16 1.005
O4: C13 1.203
O5: C6 1.204
C6: O5 1.204, C12 1.526, N15 1.371
C7: H3 1.083, O10 1.437, C11 1.459, H14 1.082
O10: C7 1.437, C11 1.422
C11: C7 1.459, H8 1.083, O10 1.422, C12 1.513
C12: H1 1.091, N2 1.442, C6 1.526, C11 1.513
C13: N2 1.367, O4 1.203, N15 1.404
N15: C6 1.371, H9 1.005, C13 1.404

Double bonds: O4=C13, O5=C6

SMILES: O=C1NC(=O)[C@@H]([C@H]2CO2)N1

Atoms in the order of the SMILES: O4, C13, N15, C6, O5, C12, C11, C7, O10, N2


26
C10H10N4O2
N 1.512 1.213 3.575
O 2.063 -0.528 2.157
C -0.623 -0.549 -1.554
N 1.348 0.325 4.448
H -2.605 -3.297 -1.327
H -1.305 1.474 -1.376
C -3.291 -1.271 -1.142
H 1.743 -0.508 0.155
C -0.998 -1.891 -1.538
C -2.924 0.072 -1.159
H 1.793 2.689 1.665
C 1.910 0.660 2.336
C -1.598 0.432 -1.364
H -0.248 -2.656 -1.688
H 0.894 0.701 -2.408
C -2.326 -2.252 -1.334
O 1.009 2.427 -0.680
N 1.176 -0.390 5.294
C 0.819 -0.157 -1.745
C 2.129 1.725 1.301
N 1.472 0.211 -0.498
H 3.206 1.782 1.124
C 1.461 1.483 -0.053
H -4.324 -1.549 -0.987
H -3.673 0.839 -1.015
H 1.376 -0.984 -2.183

Bonds of each atom but hydrogen, with their lengths:
N1: N4 1.256, C12 1.414
O2: C12 1.211
C3: C9 1.394, C13 1.396, C19 1.506
N4: N1 1.256, N18 1.121
C7: C10 1.392, C16 1.389, H24 1.081
C9: C3 1.394, H14 1.082, C16 1.391
C10: C7 1.392, C13 1.389, H25 1.082
C12: N1 1.414, O2 1.211, C20 1.501
C13: C3 1.396, H6 1.082, C10 1.389
C16: H5 1.082, C7 1.389, C9 1.391
O17: C23 1.220
N18: N4 1.121
C19: C3 1.506, H15 1.087, N21 1.455, H26 1.089
C20: H11 1.084, C12 1.501, H22 1.093, C23 1.529
N21: H8 1.008, C19 1.455, C23 1.348
C23: O17 1.220, C20 1.529, N21 1.348

Double bonds: N1=N4, O2=C12, N4=N18, O17=C23
Aromatic bonds: C3:C9, C3:C13, C7:C10, C7:C16, C9:C16, C10:C13

SMILES: [N-]=[N+]=NC(=O)CC(=O)NCc1ccccc1

Atoms in the order of the SMILES: N18, N4, N1, C12, O2, C20, C23, O17, N21, C19, C3, C13, C10, C7, C16, C9